Electron affinities of radicals (calculated, gas phase, 298.15 K, machine-learned potential, ±0.5 kcal/mol)

radical: anion | electron affinity (kcal/mol)
CC([O])C(O)CN: CC([O-])C(O)CN | 61.1
CC(O)C([O])CN: CC(O)C([O-])CN | 61.8
O=C([CH]Br)Cc1ccccc1: O=C([CH-]Br)Cc1ccccc1 | 52.0
O=C([CH]c1ccccc1)CBr: O=C([CH-]c1ccccc1)CBr | 56.0